Isomers (calculated, gas phase, 298.15 K, ±0.9 kJ/mol)

C9H16O3:

isomer,relative enthalpy (kJ/mol)
C=C[C@@H](CCO)O/C=C/CCO,0
C=C[C@@H](CCO)O/C=C\CCO,0

C6H12O4S:

isomer,relative enthalpy (kJ/mol)
C[S@@](=O)CC(=O)C[C@H](O)CO,5
C[S@@](=O)CC(=O)C[C@@H](O)CO,0

C17H25N3O3S:

isomer,relative enthalpy (kJ/mol)
CC(=O)Nc1c(O)nsc1C(=O)N[C@@H]1CCCCC[C@H]2CCC[C@H]21,5
CC(=O)Nc1c(O)nsc1C(=O)N[C@@H]1CCCCC[C@H]2CCC[C@@H]21,0
CC(=O)Nc1c(O)nsc1C(=O)N[C@@H]1CCCCC[C@@H]2CCC[C@H]21,5
CC(=O)Nc1c(O)nsc1C(=O)N[C@@H]1CCCCC[C@@H]2CCC[C@@H]21,10